Relaxed molecules: calculated positions (Å); atoms in the order of the SMILES, hydrogens last

# O=C([SiH3])CC(=O)C(=O)O

Positions:
O1 1.202 0.722 1.033
C2 0.155 0.104 1.027
Si3 -1.164 0.493 2.366
C4 -0.066 -0.987 -0.022
C5 0.755 -0.676 -1.236
O6 1.683 -1.329 -1.650
C7 0.353 0.602 -1.986
O8 -0.595 1.262 -1.662
O9 1.141 0.874 -3.019
H10 -1.208 1.952 2.532
H11 -2.473 -0.044 1.952
H12 -0.725 -0.167 3.608
H13 0.248 -1.945 0.393
H14 -1.122 -1.037 -0.288
H15 1.814 0.174 -3.046

# C=C(C)[C@H](N)C(=O)NC

Positions:
C1 -1.012 1.952 0.635
C2 -0.363 0.897 1.133
C3 -0.787 0.202 2.390
C4 0.853 0.309 0.447
N5 1.438 1.247 -0.507
C6 0.419 -0.983 -0.255
O7 0.252 -2.019 0.371
N8 0.225 -0.866 -1.581
C9 -0.300 -1.962 -2.362
H10 -1.879 2.348 1.142
H11 -0.705 2.430 -0.284
H12 -1.709 0.630 2.778
H13 -0.930 -0.862 2.207
H14 -0.013 0.292 3.155
H15 1.552 -0.012 1.226
H16 1.539 2.154 -0.071
H17 2.363 0.936 -0.775
H18 0.336 0.056 -1.970
H19 0.134 -2.891 -2.001
H20 -0.033 -1.820 -3.406
H21 -1.384 -2.037 -2.276